Calculated positions (Å), relaxed molecules. Atoms in the order of the SMILES, hydrogens last

[SiH3][C@@H]1CCC=C[C@@H]1CCl

atom x y z
Si1 0.450 -0.704 1.860
C2 0.220 0.703 0.621
C3 -1.261 1.087 0.490
C4 -2.084 -0.060 -0.087
C5 -1.399 -0.691 -1.262
C6 -0.125 -0.455 -1.580
C7 0.784 0.448 -0.784
C8 2.184 -0.144 -0.796
Cl9 3.367 0.932 0.002
H10 -0.034 -2.000 1.341
H11 -0.328 -0.362 3.070
H12 1.870 -0.859 2.232
H13 0.763 1.547 1.055
H14 -1.664 1.392 1.456
H15 -1.339 1.950 -0.177
H16 -3.070 0.299 -0.389
H17 -2.266 -0.825 0.677
H18 -1.979 -1.367 -1.879
H19 0.298 -0.924 -2.462
H20 0.850 1.413 -1.301
H21 2.226 -1.099 -0.274
H22 2.536 -0.285 -1.814

COCC(=N)CC(C)(C)C

atom x y z
C1 1.693 -2.214 2.989
O2 0.939 -2.221 1.798
C3 0.280 -1.003 1.591
C4 -0.506 -1.048 0.304
N5 -0.607 -2.086 -0.422
C6 -1.201 0.234 -0.075
C7 -0.495 1.061 -1.171
C8 -1.233 2.392 -1.295
C9 0.961 1.329 -0.798
C10 -0.550 0.330 -2.509
H11 1.052 -2.036 3.858
H12 2.468 -1.444 2.959
H13 2.158 -3.190 3.081
H14 -0.414 -0.790 2.416
H15 0.996 -0.172 1.551
H16 -0.061 -2.840 -0.003
H17 -1.305 0.861 0.816
H18 -2.204 -0.016 -0.423
H19 -2.284 2.233 -1.540
H20 -1.184 2.956 -0.361
H21 -0.790 3.002 -2.083
H22 1.427 1.971 -1.548
H23 1.036 1.836 0.166
H24 1.537 0.404 -0.751
H25 -0.048 0.921 -3.277
H26 -0.074 -0.646 -2.449
H27 -1.584 0.175 -2.821

S=C(CC1CC1)OCc1ccncc1

atom x y z
S1 -1.105 -2.086 -1.026
C2 0.009 -1.782 0.121
C3 -0.197 -1.994 1.594
C4 -0.270 -0.668 2.317
C5 -1.198 -0.530 3.488
C6 -1.522 0.151 2.186
O7 1.226 -1.268 -0.091
C8 1.568 -0.866 -1.421
C9 0.940 0.450 -1.787
C10 0.732 1.445 -0.839
C11 0.184 2.654 -1.247
N12 -0.154 2.931 -2.509
C13 0.053 1.968 -3.411
C14 0.587 0.724 -3.102
H15 -1.121 -2.548 1.734
H16 0.632 -2.588 1.983
H17 0.663 -0.125 2.371
H18 -0.880 0.083 4.317
H19 -1.786 -1.394 3.759
H20 -1.426 1.226 2.136
H21 -2.318 -0.264 1.585
H22 2.653 -0.780 -1.402
H23 1.271 -1.640 -2.127
H24 0.976 1.280 0.200
H25 0.008 3.442 -0.525
H26 -0.234 2.201 -4.428
H27 0.706 -0.023 -3.875

CS[C@@H]1O[C@H]1C

atom x y z
C1 0.026 0.577 2.726
S2 -0.077 -0.870 1.655
C3 0.200 -0.055 0.111
O4 -0.884 0.682 -0.461
C5 -0.467 -0.532 -1.098
C6 0.157 -0.393 -2.451
H7 -0.742 1.296 2.454
H8 -0.142 0.235 3.744
H9 1.011 1.034 2.661
H10 1.160 0.442 0.016
H11 -1.177 -1.342 -0.971
H12 -0.609 -0.196 -3.200
H13 0.675 -1.311 -2.726
H14 0.867 0.431 -2.459

Clc1ccc([C@@H]2CC[C@H](C3CC3)C2)cc1

atom x y z
Cl1 3.885 -4.954 -0.534
C2 3.053 -3.446 -0.341
C3 1.727 -3.446 0.069
C4 1.064 -2.235 0.218
C5 1.706 -1.019 -0.033
C6 0.986 0.290 0.131
C7 0.420 0.554 1.530
C8 -0.481 1.770 1.314
C9 -1.087 1.586 -0.102
C10 -2.557 1.262 -0.067
C11 -3.561 2.376 -0.017
C12 -3.410 1.547 -1.268
C13 -0.258 0.456 -0.751
C14 3.038 -1.055 -0.442
C15 3.719 -2.259 -0.599
H16 1.224 -4.382 0.265
H17 0.030 -2.242 0.536
H18 1.689 1.095 -0.103
H19 1.195 0.716 2.277
H20 -0.172 -0.308 1.848
H21 -1.256 1.868 2.073
H22 0.123 2.679 1.347
H23 -0.968 2.509 -0.673
H24 -2.807 0.369 0.496
H25 -3.181 3.386 -0.037
H26 -4.455 2.238 0.572
H27 -4.202 0.857 -1.515
H28 -2.926 2.009 -2.117
H29 -0.008 0.655 -1.793
H30 -0.835 -0.473 -0.731
H31 3.556 -0.126 -0.642
H32 4.751 -2.276 -0.917

C=C/C=C(\C(=O)P(C)C)[C@@H]1CO1

atom x y z
C1 0.913 3.194 1.402
C2 0.997 1.968 0.868
C3 0.319 0.832 1.466
C4 0.250 -0.437 1.018
C5 0.846 -0.986 -0.235
O6 1.236 -2.143 -0.252
P7 0.970 0.035 -1.785
C8 -0.760 0.657 -1.876
C9 0.914 -1.341 -2.987
C10 -0.450 -1.473 1.830
C11 -1.915 -1.502 1.910
O12 -1.122 -1.023 3.000
H13 0.330 3.376 2.295
H14 1.429 4.034 0.960
H15 1.596 1.816 -0.021
H16 -0.168 1.020 2.418
H17 -0.913 1.440 -1.136
H18 -0.910 1.089 -2.864
H19 -1.491 -0.135 -1.722
H20 0.853 -0.919 -3.989
H21 1.830 -1.920 -2.906
H22 0.066 -2.001 -2.812
H23 0.082 -2.409 1.939
H24 -2.426 -2.437 2.092
H25 -2.474 -0.733 1.390

O=C(C[SiH3])SCS

atom x y z
O1 -0.427 -0.078 -1.481
C2 -0.070 0.531 -0.499
C3 1.332 1.002 -0.273
Si4 2.407 -0.387 0.424
S5 -1.166 0.891 0.850
C6 -2.633 0.042 0.237
S7 -2.606 -1.759 0.348
H8 1.355 1.846 0.418
H9 1.748 1.309 -1.233
H10 2.393 -1.527 -0.510
H11 1.884 -0.804 1.737
H12 3.781 0.124 0.574
H13 -2.798 0.350 -0.791
H14 -3.460 0.385 0.853
H15 -1.736 -1.926 -0.654

C/N=C(/CCO)Cc1ccncc1

atom x y z
C1 1.289 1.485 1.947
N2 0.124 0.612 1.949
C3 0.045 -0.345 1.109
C4 -1.172 -1.233 1.114
C5 -2.318 -0.715 1.965
O6 -1.982 -0.652 3.335
C7 1.085 -0.692 0.069
C8 0.734 -0.172 -1.305
C9 0.054 1.029 -1.489
C10 -0.206 1.467 -2.784
N11 0.154 0.802 -3.883
C12 0.798 -0.352 -3.698
C13 1.105 -0.874 -2.448
H14 1.025 2.413 2.444
H15 2.102 1.025 2.511
H16 1.654 1.722 0.946
H17 -0.868 -2.221 1.472
H18 -1.504 -1.365 0.080
H19 -2.629 0.267 1.596
H20 -3.168 -1.390 1.879
H21 -1.247 -0.027 3.371
H22 1.170 -1.780 0.018
H23 2.064 -0.310 0.359
H24 -0.280 1.617 -0.645
H25 -0.733 2.399 -2.944
H26 1.080 -0.889 -4.594
H27 1.627 -1.818 -2.369